**Bonds broken and formed (computed, gas phase, 298.15 K, bond dissociation enthalpies in kcal/mol, from a machine-learned potential, ±0.5 kcal/mol)**

CC(=O)CC1NC(=O)NC1=O + bromine (BrBr) → CC(=O)CBr + O=C1NC(=O)C(Br)N1
Broken: C-C in CC(=O)CC1NC(=O)NC1=O 72.8, Br-Br in bromine (BrBr) 46.0
Formed: C-Br in CC(=O)CBr 62.5, C-Br in O=C1NC(=O)C(Br)N1 53.2
ΔH = 118.8 - 115.7 = 3.1 kcal/mol

COCNS(=O)(=O)CO + hydrogen ([H][H]) → O=S(=O)(CO)NCO + methane (C)
Broken: O-C in COCNS(=O)(=O)CO 85.6, H-H in hydrogen ([H][H]) 104.1
Formed: O-H in O=S(=O)(CO)NCO 109.3, C-H in methane (C) 104.7
ΔH = 189.7 - 214.0 = -24.3 kcal/mol

CSc1cccc(C2CC2)c1 + hydrogen peroxide (OO) → water (O) + CSc1cc(O)cc(C2CC2)c1
Broken: H-C in CSc1cccc(C2CC2)c1 111.3, O-O in hydrogen peroxide (OO) 50.1
Formed: H-O in water (O) 118.6, C-O in CSc1cc(O)cc(C2CC2)c1 111.3
ΔH = 161.4 - 229.9 = -68.5 kcal/mol

O=C(CCO)OCCO + water (O) → hydrogen peroxide (OO) + CCC(=O)OCCO
Broken: O-C in O=C(CCO)OCCO 97.4, O-H in water (O) 118.6
Formed: O-O in hydrogen peroxide (OO) 50.1, C-H in CCC(=O)OCCO 103.1
ΔH = 216.0 - 153.2 = 62.8 kcal/mol